Bonds broken and formed (calculated, gas phase, 298.15 K, bond dissociation enthalpies in kJ/mol, from a machine-learned potential, ±2 kJ/mol):

C=COCC=CC(C)=O + ClCl → CC(=O)Cl + C=COCC=CCl
Broken: C-C in C=COCC=CC(C)=O 405, Cl-Cl in ClCl 242
Formed: C-Cl in CC(=O)Cl 352, C-Cl in C=COCC=CCl 399
ΔH = 647 - 751 = -104 kJ/mol

C=COCC=CC1CC1 + Br → C=CBr + OCC=CC1CC1
Broken: C-O in C=COCC=CC1CC1 423, Br-H in Br 365
Formed: C-Br in C=CBr 334, O-H in OCC=CC1CC1 442
ΔH = 788 - 776 = 12 kJ/mol